Computed bonds broken and formed (isolated molecules, 298.15 K, bond dissociation enthalpies in kJ/mol, ±2 kJ/mol)

CBCCO + hydrogen chloride, Cl -> OCCBCl + methane, C; broken B-C in CBCCO 435.5, Cl-H in hydrogen chloride, Cl 431.1; formed B-Cl in OCCBCl 523.6, C-H in methane, C 438.0; ΔH 866.6 - 961.6 = -95.0 kJ/mol

COC1CCC1C + hydrogen fluoride, F -> CC1CCC1F + methanol, CO; broken C-O in COC1CCC1C 375.4, F-H in hydrogen fluoride, F 570.3; formed C-F in CC1CCC1F 490.7, O-H in methanol, CO 438.1; ΔH 945.7 - 928.8 = 16.9 kJ/mol

CC(OC(F)(F)F)c1nnc(F)o1 + methane, C -> ethane, CC + Fc1nnc(COC(F)(F)F)o1; broken C-C in CC(OC(F)(F)F)c1nnc(F)o1 342.7, C-H in methane, C 438.0; formed C-C in ethane, CC 376.5, C-H in Fc1nnc(COC(F)(F)F)o1 373.9; ΔH 780.7 - 750.4 = 30.3 kJ/mol

C=C(C)CC(=O)CC(O)c1ccccc1 + chlorine, ClCl -> hydrogen chloride, Cl + C=C(C)CC(=O)CC(O)c1ccc(Cl)cc1; broken H-C in C=C(C)CC(=O)CC(O)c1ccccc1 472.5, Cl-Cl in chlorine, ClCl 242.0; formed H-Cl in hydrogen chloride, Cl 431.1, C-Cl in C=C(C)CC(=O)CC(O)c1ccc(Cl)cc1 407.5; ΔH 714.5 - 838.6 = -124.1 kJ/mol